**Computed reaction enthalpies from bond strengths (gas phase, 298.15 K, bond dissociation enthalpies in kJ/mol, ±2 kJ/mol)**

CCC1CC([N+](=O)[O-])CO1 + Cl -> O=[N+]([O-])C1COC(Cl)C1 + CC: ΔH 25.5 kJ/mol
  broken: C-C in CCC1CC([N+](=O)[O-])CO1 364.0, Cl-H in Cl 431.1
  formed: C-Cl in O=[N+]([O-])C1COC(Cl)C1 346.8, C-H in CC 422.8

CCC1CC(c2ccccc2)CO1 + OO -> O + OCCC1CC(c2ccccc2)CO1: ΔH -265.4 kJ/mol
  broken: H-C in CCC1CC(c2ccccc2)CO1 424.9, O-O in OO 209.5
  formed: H-O in O 496.4, C-O in OCCC1CC(c2ccccc2)CO1 403.4

CCC1COC(C(C)C)C1 + BrBr -> CC(C)C1CC(Br)CO1 + CCBr: ΔH -29.2 kJ/mol
  broken: C-C in CCC1COC(C(C)C)C1 362.3, Br-Br in BrBr 192.5
  formed: C-Br in CC(C)C1CC(Br)CO1 287.5, C-Br in CCBr 296.5